**Computed geometry (isolated molecules, Å, at the energy minimum)**

C=C[C@H](O/C=C\c1ccc(N)cc1)B(O)O, C11H14BNO3:

Rotational constants (GHz): 1.063, 0.231, 0.199

30
C=C[C@H](O/C=C\c1ccc(N)cc1)B(O)O C11H14BNO3
H 2.12 -1.98 0.38
H -1.65 0.79 -1.54
C 1.78 0.16 0.40
O -2.57 0.72 -1.80
H 4.68 1.89 0.89
H 4.16 4.25 0.75
C 0.17 -1.70 -0.18
H -2.88 -4.19 -0.38
H -0.16 1.09 0.35
C -2.11 -1.60 -0.82
C 0.91 1.26 0.44
C 1.37 2.55 0.63
H 2.60 4.82 0.67
C 2.74 2.80 0.79
C 1.36 -1.22 0.21
O -4.32 -0.86 -1.81
H -1.88 -2.38 -1.55
H -0.00 -2.76 -0.28
H -4.79 -0.14 -2.24
C -3.04 -3.53 0.46
H 0.67 3.37 0.67
H -3.49 -3.95 1.35
C 3.62 1.72 0.76
N 3.20 4.10 1.03
H 3.85 -0.39 0.56
O -0.89 -0.90 -0.49
B -3.05 -0.52 -1.50
C 3.15 0.43 0.58
H -2.85 -1.60 1.25
C -2.70 -2.25 0.40

C=C[C@H](O/C=C/c1ccc(N)cc1)C(C)(C)C, C15H21NO:

Rotational constants (GHz): 1.276, 0.173, 0.161

38
C=C[C@H](O/C=C/c1ccc(N)cc1)C(C)(C)C C15H21NO
H 4.50 -1.05 -1.39
H -0.57 1.02 0.17
C -0.26 -1.04 -0.09
H 3.75 -0.98 2.27
N -6.50 0.20 -1.59
H 3.05 -0.18 -1.90
C 1.80 0.02 0.48
H -5.24 1.90 0.02
H -6.89 -0.69 -1.84
H 1.45 -0.25 2.63
C 1.31 1.80 2.17
H 1.52 0.78 -0.26
C 3.77 -1.37 1.26
H -7.09 0.67 -0.92
H 1.35 2.57 1.41
H 2.91 -1.82 -1.29
H 3.14 -2.27 1.23
H -4.71 -1.59 -2.39
C -3.26 1.08 -0.04
C -2.41 0.08 -0.53
C -4.61 1.12 -0.37
H -2.86 1.84 0.61
C -1.00 0.08 -0.14
C -4.31 -0.85 -1.72
C 3.44 -0.88 -1.17
H 4.05 1.36 1.38
H 4.79 -1.66 1.03
C -2.97 -0.87 -1.39
H 3.79 1.70 -0.34
H -2.33 -1.63 -1.83
C 3.28 -0.33 0.25
O 1.05 -1.17 0.22
C -5.16 0.14 -1.21
H -0.69 -2.01 -0.31
C 1.50 0.52 1.86
C 4.12 0.94 0.38
H 5.16 0.71 0.17
H 1.12 2.11 3.18

C=C[C@H](O/C=C/c1ccc(N)cc1)C(F)(F)F, C12H12F3NO:

Rotational constants (GHz): 1.315, 0.152, 0.146

29
C=C[C@H](O/C=C/c1ccc(N)cc1)C(F)(F)F C12H12F3NO
N -0.23 -2.70 -4.87
H 1.11 1.23 -2.98
C -0.85 -2.05 -2.61
H -1.33 -1.40 -0.65
H -0.10 -2.30 -5.78
H 0.20 -1.21 4.02
O -0.16 1.74 1.66
C -0.21 -1.78 -3.82
H -1.02 -3.32 -4.86
H -0.56 -0.22 1.08
C 0.04 1.00 -0.56
C -0.18 1.27 2.99
H -1.42 -2.97 -2.51
H 1.00 -0.34 -4.87
C 0.49 -0.58 -3.94
C -0.40 2.51 3.85
C 1.11 -0.66 3.85
C 0.55 0.31 -2.87
F 0.60 3.39 3.73
F -1.53 3.13 3.51
C -0.79 -1.16 -1.56
C -0.24 0.75 0.72
H 0.40 1.99 -0.81
H -1.04 0.62 3.16
F -0.50 2.17 5.13
C -0.08 0.04 -1.66
H 2.04 -1.15 4.10
C 1.09 0.57 3.36
H 2.01 1.12 3.18